**Geometry (computed, gas phase, Å, at the energy minimum)**

50
C16H26O5S3
O -0.064 -1.440 2.023
C 0.433 1.937 2.554
H 0.428 3.169 0.825
H 3.518 0.453 -2.098
H 3.739 -1.098 -2.956
H -1.240 -0.419 -3.220
O -0.196 -1.509 -0.957
H -3.709 -3.923 -0.405
S -1.354 -3.615 0.110
C 2.844 3.661 1.999
H 0.986 1.074 2.941
C -0.130 -1.999 -2.293
H -3.075 -5.011 0.838
C -0.968 0.768 0.973
H 2.738 4.329 4.057
H 1.074 0.208 0.486
S -1.228 -0.965 1.338
H 2.920 2.586 3.875
H -1.633 2.429 2.199
C -1.017 1.538 2.324
H -3.446 -3.331 1.267
C 2.437 2.485 1.110
H -1.442 0.950 3.135
O -2.525 -1.106 1.948
C -3.081 -3.984 0.480
H 3.927 3.795 1.956
C 3.083 -0.246 -2.802
H 0.350 1.255 -0.719
C 2.438 3.472 3.456
H 2.764 2.669 0.084
H 2.387 4.578 1.620
H 2.890 0.234 -3.758
C -2.621 -1.359 -1.022
H -1.796 1.068 0.334
H 2.942 1.575 1.449
H -3.515 -1.645 -0.476
C 0.938 2.255 1.153
C -1.304 -1.506 -3.129
H -2.709 -2.982 -2.440
H -0.126 -3.092 -2.280
O 1.527 -1.984 -3.996
S 0.648 3.313 3.694
H -3.460 -1.492 -2.998
C -2.610 -1.895 -2.449
C 0.415 1.065 0.350
H -1.223 -1.934 -4.127
H -2.599 -0.268 -1.056
C -1.379 -1.828 -0.275
C 1.175 -1.564 -2.923
O 1.851 -0.672 -2.202
SMILES: COC(=O)[C@@H]1CCC[C@](SC)(S(=O)(=O)[C@@H]2C[C@@H]3CCCS[C@H]3C2)O1